Calculated conformers (gas phase, atoms numbered as in the SMILES, hydrogens last, ±0.4 kJ/mol)

Sc1cccc(Cc2ccccc2)c1Cl

conformer,shape,energy above the lowest (kJ/mol)
1,H16-S1-C2-C3 -180°; C5-C6-C7-C8 0°; C6-C7-C8-C9 -89°,0.00
2,H16-S1-C2-C3 -177°; C5-C6-C7-C8 107°; C6-C7-C8-C9 -40°,0.11
3,H16-S1-C2-C3 180°; C5-C6-C7-C8 106°; C6-C7-C8-C9 -32°,0.18
4,H16-S1-C2-C3 179°; C5-C6-C7-C8 -77°; C6-C7-C8-C9 -74°,3.77

CCNC(=O)CC(=O)O

conformer,shape,energy above the lowest (kJ/mol)
1,C1-C2-N3-C4 -81°; C2-N3-C4-O5 -3°; N3-C4-C6-C7 -22°; C4-C6-C7-O8 25°; C6-C7-O9-H18 -178°; hydrogen bond N3-H···O8 1.97 Å,0.00
2,C1-C2-N3-C4 80°; C2-N3-C4-O5 5°; N3-C4-C6-C7 30°; C4-C6-C7-O8 -33°; C6-C7-O9-H18 178°; hydrogen bond N3-H···O8 1.99 Å,0.05
3,C1-C2-N3-C4 -83°; C2-N3-C4-O5 -3°; N3-C4-C6-C7 180°; C4-C6-C7-O8 180°; C6-C7-O9-H18 0°; hydrogen bond O9-H···O5 1.67 Å,1.28
4,C1-C2-N3-C4 154°; C2-N3-C4-O5 -2°; N3-C4-C6-C7 -23°; C4-C6-C7-O8 24°; C6-C7-O9-H18 -178°; hydrogen bond N3-H···O8 1.96 Å,2.24
5,C1-C2-N3-C4 -160°; C2-N3-C4-O5 1°; N3-C4-C6-C7 179°; C4-C6-C7-O8 -178°; C6-C7-O9-H18 -1°; hydrogen bond O9-H···O5 1.67 Å,3.05

18
CCNC(=O)CC(=O)O conformer 1, 0.00 kJ/mol
C 2.2748 0.6000 1.3138
C 1.4831 1.3578 0.2605
N 0.2253 0.7098 -0.0624
C 0.1845 -0.3250 -0.9202
O 1.1585 -0.7488 -1.5211
C -1.1752 -0.9577 -1.1916
C -2.2740 -0.7895 -0.1809
O -2.3942 0.1065 0.6197
O -3.1786 -1.7756 -0.2838
H 1.7081 0.5188 2.2404
H 2.5044 -0.4012 0.9555
H 3.2112 1.1137 1.5281
H 2.0602 1.4288 -0.6589
H 1.2542 2.3670 0.5984
H -0.6166 0.9282 0.4468
H -1.0128 -2.0152 -1.3793
H -1.5440 -0.5347 -2.1292
H -3.8687 -1.5829 0.3642

18
CCNC(=O)CC(=O)O conformer 2, 0.05 kJ/mol
C -1.5194 0.1077 -2.1721
C -0.3508 0.9812 -1.7450
N 0.1134 0.6688 -0.4059
C 0.9147 -0.3897 -0.1851
O 1.3734 -1.0927 -1.0702
C 1.3137 -0.6655 1.2612
C 0.3562 -0.2658 2.3477
O -0.3899 0.6837 2.3347
O 0.4405 -1.0910 3.4021
H -1.8408 0.3657 -3.1803
H -1.2219 -0.9386 -2.1620
H -2.3651 0.2383 -1.4984
H -0.6271 2.0339 -1.7591
H 0.4872 0.8420 -2.4244
H -0.3012 1.1131 0.3983
H 1.5476 -1.7220 1.3419
H 2.2412 -0.1189 1.4492
H -0.1717 -0.7504 4.0674

18
CCNC(=O)CC(=O)O conformer 3, 1.28 kJ/mol
C 2.5600 0.8095 -0.3527
C 1.9269 -0.5712 -0.3489
N 0.5109 -0.5321 -0.6842
C -0.4288 -0.2551 0.2343
O -0.1434 -0.0772 1.4183
C -1.8480 -0.1894 -0.2941
C -2.9736 0.1139 0.6937
O -4.1063 0.1794 0.2999
O -2.6424 0.2955 1.9644
H 2.4670 1.2772 -1.3320
H 2.0753 1.4453 0.3852
H 3.6181 0.7405 -0.1059
H 2.0120 -1.0238 0.6361
H 2.4141 -1.2282 -1.0666
H 0.2299 -0.6157 -1.6446
H -1.9067 0.5721 -1.0721
H -2.1003 -1.1355 -0.7729
H -1.6646 0.1946 2.0420

18
CCNC(=O)CC(=O)O conformer 4, 2.24 kJ/mol
C 2.2045 0.1527 -1.7934
C 1.8823 -0.4062 -0.4214
N 0.4979 -0.1366 -0.0826
C -0.1861 -0.9190 0.7708
O 0.2716 -1.9190 1.2985
C -1.6432 -0.5546 1.0360
C -2.1045 0.8543 0.7904
O -1.6088 1.6632 0.0432
O -3.2079 1.1297 1.5037
H 3.2483 -0.0303 -2.0407
H 1.5823 -0.3132 -2.5555
H 2.0371 1.2295 -1.8266
H 2.5444 0.0258 0.3320
H 2.0215 -1.4843 -0.3878
H 0.0544 0.7138 -0.3954
H -2.2544 -1.1990 0.3994
H -1.8712 -0.8372 2.0598
H -3.4682 2.0302 1.2696